Bond dissociation enthalpy by substituent (calculated, gas phase, 298.15 K, ±2 kJ/mol)

| substituent | molecule | product | bond dissociation enthalpy (kJ/mol) |
| --- | --- | --- | --- |
| carboxy | C=CC(N=C=O)C(=O)O | C=C[C](N=C=O)C(=O)O + [H] | 306.1 |
| 4-nitrophenyl | C=CC(N=C=O)c1ccc([N+](=O)[O-])cc1 | C=C[C](N=C=O)c1ccc([N+](=O)[O-])cc1 + [H] | 307.9 |
| amino | C=CC(N)N=C=O | C=C[C](N)N=C=O + [H] | 318.6 |
| 4-chlorophenyl | C=CC(N=C=O)c1ccc(Cl)cc1 | C=C[C](N=C=O)c1ccc(Cl)cc1 + [H] | 319.1 |
| acetoxy | C=CC(N=C=O)OC(C)=O | C=C[C](N=C=O)OC(C)=O + [H] | 347.0 |

| substituent | molecule | product | bond dissociation enthalpy (kJ/mol) |
| --- | --- | --- | --- |
| ethyl | CCc1ccc(S)o1 | CCc1c[c]c(S)o1 + [H] | 502.5 |
| aminomethyl | NCc1ccc(S)o1 | NCc1c[c]c(S)o1 + [H] | 502.5 |
| nitrosooxy | O=NOc1ccc(S)o1 | O=NOc1c[c]c(S)o1 + [H] | 503.1 |
| 2-furyl | Sc1ccc(-c2ccco2)o1 | Sc1[c]cc(-c2ccco2)o1 + [H] | 503.8 |
| methylsulfonyloxy | CS(=O)(=O)Oc1ccc(S)o1 | CS(=O)(=O)Oc1c[c]c(S)o1 + [H] | 504.3 |

| substituent | molecule | product | bond dissociation enthalpy (kJ/mol) |
| --- | --- | --- | --- |
| hydroxymethyl | O=C(O)C(CO)CB(O)O | O=C(O)C([CH]B(O)O)CO + [H] | 396.9 |
| carboxymethyl | O=C(O)CC(CB(O)O)C(=O)O | O=C(O)CC([CH]B(O)O)C(=O)O + [H] | 398.8 |
| H | O=C(O)CCB(O)O | O=C(O)C[CH]B(O)O + [H] | 401.4 |
| isopropenyl | C=C(C)C(CB(O)O)C(=O)O | C=C(C)C([CH]B(O)O)C(=O)O + [H] | 406.2 |
| cyano | N#CC(CB(O)O)C(=O)O | N#CC([CH]B(O)O)C(=O)O + [H] | 408.3 |